Calculated conformers (gas phase, atoms numbered as in the SMILES, hydrogens last, ±0.4 kJ/mol)

NS(=O)(=O)c1ncccc1O:

conformer	shape	ΔE (kJ/mol)
1	H12-N1-S2-O3 -53°; N1-S2-C5-N6 -48°; C9-C10-O11-H17 174°; hydrogen bond O11-H···O4 1.80 Å	0.0
2	H12-N1-S2-O3 -140°; N1-S2-C5-N6 -57°; C9-C10-O11-H17 177°; hydrogen bond O11-H···O3 1.78 Å	7.5
3	H12-N1-S2-O3 -126°; N1-S2-C5-N6 180°; C9-C10-O11-H17 -179°	26.8

NS(=O)(=O)c1nccn1/C=C\c1ccccc1NCc1ccc[nH]1:

conformer	shape	ΔE (kJ/mol)
1	H25-N1-S2-O3 -16°; N1-S2-C5-N6 -112°; C8-N9-C10-C11 42°; C10-C11-C12-C13 -133°; C16-C17-N18-C19 -10°; hydrogen bond N24-H···N6 2.19 Å	0.0
2	H25-N1-S2-O3 44°; N1-S2-C5-N6 -12°; C8-N9-C10-C11 44°; C10-C11-C12-C13 -127°; C16-C17-N18-C19 23°	8.2
3	H25-N1-S2-O3 -52°; N1-S2-C5-N6 -10°; C8-N9-C10-C11 -39°; C10-C11-C12-C13 -58°; C16-C17-N18-C19 -35°	36.4

NS(=O)(=O)c1nccnc1C(=O)O:

conformer	shape	ΔE (kJ/mol)
1	H14-N1-S2-O3 23°; N1-S2-C5-N6 -118°; N9-C10-C11-O12 168°; C10-C11-O13-H18 3°; hydrogen bond N1-H···O12 2.09 Å; hydrogen bond O13-H···N9 1.96 Å	0.0
2	H14-N1-S2-O3 52°; N1-S2-C5-N6 -105°; N9-C10-C11-O12 123°; C10-C11-O13-H18 179°; hydrogen bond N1-H···O12 2.11 Å	0.0
3	H14-N1-S2-O3 160°; N1-S2-C5-N6 -104°; N9-C10-C11-O12 128°; C10-C11-O13-H18 179°; hydrogen bond N1-H···O12 2.21 Å	5.2
4	H14-N1-S2-O3 43°; N1-S2-C5-N6 -35°; N9-C10-C11-O12 -108°; C10-C11-O13-H18 -180°	9.9
5	H14-N1-S2-O3 149°; N1-S2-C5-N6 -95°; N9-C10-C11-O12 -58°; C10-C11-O13-H18 179°	15.0

NS(=O)(=O)c1nccnc1OC(F)(F)F:

conformer	shape	ΔE (kJ/mol)
1	H16-N1-S2-O3 -48°; N1-S2-C5-N6 0°; N9-C10-O11-C12 2°; C10-O11-C12-F13 -62°	0.0
2	H16-N1-S2-O3 127°; N1-S2-C5-N6 124°; N9-C10-O11-C12 2°; C10-O11-C12-F13 -62°	5.3

NS(=O)(=O)c1nccnc1S(=O)(=O)c1cccc2c1CCCC2:

conformer	shape	ΔE (kJ/mol)
1	H24-N1-S2-O3 53°; N1-S2-C5-N6 -104°; N9-C10-S11-O12 10°; C10-S11-C14-C15 -124°; hydrogen bond N1-H···O13 1.97 Å	0.0
2	H24-N1-S2-O3 -177°; N1-S2-C5-N6 -107°; N9-C10-S11-O12 -86°; C10-S11-C14-C15 -117°; hydrogen bond N1-H···O13 1.98 Å	3.1
3	H24-N1-S2-O3 173°; N1-S2-C5-N6 104°; N9-C10-S11-O12 -16°; C10-S11-C14-C15 -53°; hydrogen bond N1-H···O13 1.96 Å	3.4
4	H24-N1-S2-O3 20°; N1-S2-C5-N6 -107°; N9-C10-S11-O12 144°; C10-S11-C14-C15 -112°; hydrogen bond N1-H···O12 2.08 Å	3.5
5	H24-N1-S2-O3 20°; N1-S2-C5-N6 -106°; N9-C10-S11-O12 -85°; C10-S11-C14-C15 -118°; hydrogen bond N1-H···O13 2.09 Å	11.9

NS(=O)(=O)c1nccnn1:

conformer	shape	ΔE (kJ/mol)
1	H11-N1-S2-O3 178°; N1-S2-C5-N6 179°	0.0
2	H11-N1-S2-O3 52°; N1-S2-C5-N6 34°	6.6
3	H11-N1-S2-O3 -137°; N1-S2-C5-N6 0°	13.7